Computed bond dissociation enthalpies (gas phase, 298.15 K, from a machine-learned potential, ±2 kJ/mol):

**NC(=O)C1C=CC(C(N)=O)C=C1**

| bond | radicals formed | bond dissociation enthalpy (kJ/mol) |
| --- | --- | --- |
| C-C | N[C]=O + NC(=O)C1C=C[CH]C=C1 | 272 |
| C-H | NC(=O)[C]1C=CC(C(N)=O)C=C1 + [H] | 314 |
| C-N | [NH2] + NC(=O)C1C=CC([C]=O)C=C1 | 424 |
| C-H | NC(=O)C1[C]=CC(C(N)=O)C=C1 + [H] | 463 |
| N-H | [NH]C(=O)C1C=CC(C(N)=O)C=C1 + [H] | 474 |

**OC(O)Cc1ccc(C(F)(F)F)cc1**

| bond | radicals formed | bond dissociation enthalpy (kJ/mol) |
| --- | --- | --- |
| C-C | O[CH]O + [CH2]c1ccc(C(F)(F)F)cc1 | 335 |
| C-H | OC(O)[CH]c1ccc(C(F)(F)F)cc1 + [H] | 379 |
| C-H | O[C](O)Cc1ccc(C(F)(F)F)cc1 + [H] | 401 |
| C-O | [OH] + O[CH]Cc1ccc(C(F)(F)F)cc1 | 420 |
| C-C | [CH2]C(O)O + FC(F)(F)c1cc[c]cc1 | 441 |
| O-H | [O]C(O)Cc1ccc(C(F)(F)F)cc1 + [H] | 447 |
| C-C | OC(O)Cc1cc[c]cc1 + F[C](F)F | 463 |
| C-H | OC(O)Cc1[c]cc(C(F)(F)F)cc1 + [H] | 474 |
| C-H | OC(O)Cc1c[c]c(C(F)(F)F)cc1 + [H] | 477 |
| C-F | OC(O)Cc1ccc([C](F)F)cc1 + [F] | 499 |